Geometry (computed, gas phase, Å, at the energy minimum)

C[Si](C)(C)c1cc(/C=N/c2cccc(NO)c2)c2ncnnc2c1, C17H19N5OSi

Rotational constants (GHz): 0.300, 0.103, 0.080

43
C[Si](C)(C)c1cc(/C=N/c2cccc(NO)c2)c2ncnnc2c1 C17H19N5OSi
H -1.55 -4.17 -1.13
C -4.13 -0.62 -2.53
N -4.29 -1.97 -2.71
H -2.08 3.36 0.58
H 0.44 6.82 0.94
C 2.63 -3.35 -0.38
C 0.04 3.01 0.41
H 1.28 -6.19 0.57
C -2.35 -2.23 -1.52
C -1.39 -3.11 -0.98
O 2.85 6.73 1.30
H 0.44 -5.74 -0.91
H 0.19 -3.59 2.79
H 2.90 -2.30 -0.27
C 1.14 -3.39 2.28
H 1.90 -4.02 2.74
N -0.02 1.61 0.25
C -2.22 -0.84 -1.36
C 0.32 5.76 0.78
H 1.41 -2.35 2.47
N 2.76 5.50 0.59
H -0.42 -5.76 0.63
N -3.16 -0.02 -1.90
C -0.94 5.18 0.76
C -1.09 3.81 0.57
H -4.90 -0.02 -2.98
H -1.70 1.76 -0.97
C -0.97 1.13 -0.46
C 1.45 4.96 0.64
C -0.20 -1.21 -0.13
H 0.64 -0.79 0.42
C 1.31 3.58 0.48
H 2.18 2.94 0.39
C -0.31 -2.62 -0.28
N -3.40 -2.77 -2.20
H 2.58 -3.57 -1.45
Si 1.01 -3.74 0.45
H 3.41 4.87 1.05
C 0.53 -5.52 0.15
H 3.17 7.34 0.63
H 3.44 -3.95 0.04
H -1.81 5.80 0.89
C -1.11 -0.32 -0.64

C[Si](C)(C)c1cc(C=O)cc(NC(=O)Nc2cn[nH]n2)c1, C13H17N5O2Si

Rotational constants (GHz): 0.454, 0.137, 0.109

38
C[Si](C)(C)c1cc(C=O)cc(NC(=O)Nc2cn[nH]n2)c1 C13H17N5O2Si
C 1.32 -2.67 -2.43
H 0.70 -5.45 -0.78
O -0.79 0.11 4.60
H 3.69 -2.46 -0.20
C -0.14 -0.64 2.44
C -2.07 5.74 -1.37
C -0.33 0.64 0.41
H 0.30 -2.51 -2.80
H -1.02 3.68 -2.77
N -2.50 6.37 -0.28
N -0.72 1.85 -0.18
H 1.75 -3.50 -3.00
H -2.55 5.70 1.64
N -1.80 4.33 0.33
H 1.90 -1.78 -2.66
O -0.22 1.49 -2.40
H 3.09 -3.53 1.06
N -2.32 5.50 0.69
H 0.30 -4.82 0.81
H -1.10 2.55 0.45
C 3.07 -3.33 -0.01
Si 1.33 -3.06 -0.61
H -2.09 6.20 -2.33
H 0.68 -2.60 2.27
C -0.64 2.19 -1.50
H -0.73 -4.44 -0.57
N -1.11 3.47 -1.80
H -0.00 -1.72 4.33
C 0.22 -0.44 -0.31
C -0.51 0.53 1.78
C 0.30 -4.58 -0.26
C -0.32 -0.76 3.90
C -1.63 4.46 -0.98
H 3.53 -4.19 -0.51
C 0.59 -1.62 0.34
H -0.93 1.34 2.36
H 0.34 -0.33 -1.37
C 0.41 -1.70 1.73